Conformers, calculated (gas phase, atoms numbered as in the SMILES, hydrogens last, from a machine-learned potential, ±0.004 eV)

**N[C@@H]1[C@@H]2[C@H](C3CCC3)[C@H]12**

| conformer | shape | relative energy (eV) |
| --- | --- | --- |
| 1 | H10-N1-C2-C3 158°; C3-C4-C5-C6 90° | 0.000 |
| 2 | H10-N1-C2-C3 -63°; C3-C4-C5-C6 119° | 0.072 |
| 3 | H10-N1-C2-C3 160°; C3-C4-C5-C6 -95° | 0.162 |
| 4 | H10-N1-C2-C3 42°; C3-C4-C5-C6 -94° | 0.226 |

**C=C(/C=C\C=O)C(C)C**

| conformer | shape | relative energy (eV) |
| --- | --- | --- |
| 1 | C1-C2-C3-C4 48°; C3-C4-C5-O6 -173°; C1-C2-C7-C8 7° | 0.000 |
| 2 | C1-C2-C3-C4 50°; C3-C4-C5-O6 -173°; C1-C2-C7-C8 -118° | 0.011 |
| 3 | C1-C2-C3-C4 48°; C3-C4-C5-O6 -172°; C1-C2-C7-C8 106° | 0.036 |
| 4 | C1-C2-C3-C4 -174°; C3-C4-C5-O6 179°; C1-C2-C7-C8 15° | 0.070 |

**NC(=O)/C=C/[C@@H]1C[C@H]1Br**

| conformer | shape | relative energy (eV) |
| --- | --- | --- |
| 1 | H10-N1-C2-O3 7°; N1-C2-C4-C5 178°; C4-C5-C6-C7 -9° | 0.000 |
| 2 | H10-N1-C2-O3 -7°; N1-C2-C4-C5 -178°; C4-C5-C6-C7 88° | 0.016 |
| 3 | H10-N1-C2-O3 -10°; N1-C2-C4-C5 21°; C4-C5-C6-C7 -12° | 0.054 |
| 4 | H10-N1-C2-O3 158°; N1-C2-C4-C5 -23°; C4-C5-C6-C7 85° | 0.078 |

**COC(=O)C/C=C\C(=O)Cc1ccccc1**

| conformer | shape | relative energy (eV) |
| --- | --- | --- |
| 1 | C1-O2-C3-O4 0°; O2-C3-C5-C6 -176°; C3-C5-C6-C7 179°; C6-C7-C8-O9 1°; C7-C8-C10-C11 69° | 0.000 |
| 2 | C1-O2-C3-O4 0°; O2-C3-C5-C6 178°; C3-C5-C6-C7 -173°; C6-C7-C8-O9 -6°; C7-C8-C10-C11 68° | 0.000 |
| 3 | C1-O2-C3-O4 -2°; O2-C3-C5-C6 -162°; C3-C5-C6-C7 65°; C6-C7-C8-O9 3°; C7-C8-C10-C11 -64° | 0.041 |
| 4 | C1-O2-C3-O4 -1°; O2-C3-C5-C6 -170°; C3-C5-C6-C7 123°; C6-C7-C8-O9 63°; C7-C8-C10-C11 84° | 0.063 |

**COC(=O)[C@@H]1C(=O)NC(=O)[C@@H]1Br**

| conformer | shape | relative energy (eV) |
| --- | --- | --- |
| 1 | C1-O2-C3-O4 -2°; O2-C3-C5-C6 33° | 0.000 |
| 2 | C1-O2-C3-O4 -2°; O2-C3-C5-C6 29° | 0.002 |
| 3 | C1-O2-C3-O4 3°; O2-C3-C5-C6 -157° | 0.006 |
| 4 | C1-O2-C3-O4 176°; O2-C3-C5-C6 -143° | 0.334 |

**COC(=O)[C@@H]1C(=O)NC(=O)[C@H]1Br**

| conformer | shape | relative energy (eV) |
| --- | --- | --- |
| 1 | C1-O2-C3-O4 -3°; O2-C3-C5-C6 -92° | 0.000 |
| 2 | C1-O2-C3-O4 1°; O2-C3-C5-C6 60° | 0.039 |
| 3 | C1-O2-C3-O4 2°; O2-C3-C5-C6 -1° | 0.093 |
| 4 | C1-O2-C3-O4 178°; O2-C3-C5-C6 -142° | 0.389 |